**Conformers of NCOB(O)[C@@H]1[C@@H](Br)[C@@H](F)OC[C@@H]1NC(=O)Nc1ncncc1F (computed, isolated molecules, atoms numbered as in the SMILES, hydrogens last, from a machine-learned potential, ±0.4 kJ/mol)**

conformer  shape                                                                                                                                                                                                                                      ΔE (kJ/mol)
1          H25-N1-C2-O3 64°; N1-C2-O3-B4 156°; C2-O3-B4-O5 10°; O3-B4-O5-H29 172°; O3-B4-C6-C7 169°; B4 on C6 equatorial; Br8 on C7 equatorial; F10 on C9 axial; N14 on C13 axial; hydrogen bond N14-H···N19 1.91 Å                                   0.00
2          H25-N1-C2-O3 -166°; N1-C2-O3-B4 54°; C2-O3-B4-O5 -16°; O3-B4-O5-H29 -10°; O3-B4-C6-C7 150°; B4 on C6 axial; Br8 on C7 axial; F10 on C9 equatorial; N14 on C13 equatorial; hydrogen bond O5-H···N1 1.93 Å; hydrogen bond N14-H···O3 2.08 Å  58.47
3          H25-N1-C2-O3 169°; N1-C2-O3-B4 -50°; C2-O3-B4-O5 12°; O3-B4-O5-H29 12°; O3-B4-C6-C7 -31°; hydrogen bond O5-H···N1 1.90 Å; hydrogen bond N14-H···O5 2.11 Å                                                                                  59.07
4          H25-N1-C2-O3 -166°; N1-C2-O3-B4 51°; C2-O3-B4-O5 -14°; O3-B4-O5-H29 -10°; O3-B4-C6-C7 -28°; hydrogen bond O5-H···N1 1.91 Å; hydrogen bond N14-H···O5 2.09 Å                                                                                68.70